**Electron affinities of radicals (computed, isolated molecules, 298.15 K, ±2 kJ/mol)**

| radical | anion | electron affinity (kJ/mol) |
| --- | --- | --- |
| O=C(O)[CH]C=CO[N+](=O)[O-] | O=C(O)[CH-]C=CO[N+](=O)[O-] | 223 |
| O=C(O)C1=Cc2cccc(F)c2[N]1 | O=C(O)c1cc2cccc(F)c2[n-]1 | 328 |
| [O]C(=O)CC=CO[N+](=O)[O-] | O=C([O-])CC=CO[N+](=O)[O-] | 373 |
| [O]C(=O)c1cc2cccc(F)c2[nH]1 | O=C([O-])c1cc2cccc(F)c2[nH]1 | 393 |